Isomers, computed (gas phase, 298.15 K)

C8H8 (±0.4 kcal/mol):

isomer	ΔH relative to the lowest isomer listed (kcal/mol)
C#CC/C=C/CC#C	57.8
C1=C[C@H]2CC=CC2=C1	0.0

C19H28N2O2Si (±1 kcal/mol):

isomer	ΔH relative to the lowest isomer listed (kcal/mol)
Cc1cccc2nc(O[C@H](O)[C@H]3CCC[C@@H]([Si](C)(C)C)C3)cnc12	6.1
C[Si](C)(C)OCc1cccc2nc(CO[C@H]3CCCCN3)ccc12	0.0

C12H18N2O2 (±0.7 kcal/mol):

isomer	ΔH relative to the lowest isomer listed (kcal/mol)
CC(C)(C)C[C@H](N)c1ccc([N+](=O)[O-])cc1	73.1
OCCc1cnoc1/C=C/N1CCCCC1	62.4
CC(C)c1c(CO)cnn1C(=O)CC1CC1	47.4
C=Cc1nnc([C@H](O)[C@H]2CCCC[C@@H]2C)o1	39.6
CC(=O)[C@H](O)Cc1nnccc1C(C)(C)C	38.6
CCO[C@H]1CCNC[C@@H]1C(=O)c1ccc[nH]1	28.2
CN(C)[C@H](N)C(=O)OCCc1ccccc1	23.6
COCCC(=O)N(C)Cc1ccc(N)cc1	23.5
COc1cncc(CC(=O)NC(C)(C)C)c1	14.9
CN(Cc1ccc(N)cc1)C(=O)CCCO	11.3
CC(C)CNC(=O)[C@H](N)Oc1ccccc1	11.2
CC(C)(C)N[C@H](C(=O)O)c1ccc(N)cc1	0.0